## Electron affinities of radicals, computed (isolated molecules, 298.15 K, ±0.5 kcal/mol)

radical: anion; electron affinity (kcal/mol)
CN([CH]C#N)C(=O)CN: CN([CH-]C#N)C(=O)CN; 44.6
CN(CC#N)C(=O)[CH]N: CN(CC#N)C(=O)[CH-]N; 30.9
CN([CH]C#N)C(=O)CO: CN([CH-]C#N)C(=O)CO; 47.6
CN(CC#N)C(=O)[CH]O: CN(CC#N)C(=O)[CH-]O; 36.8
CN(CC#N)C(=O)C[O]: CN(CC#N)C(=O)C[O-]; 68.8
CN([CH]C#N)C(=O)CS: CN([CH-]C#N)C(=O)CS; 46.4
CN(CC#N)C(=O)[CH]S: CN(CC#N)C(=O)[CH-]S; 44.4
CN(CC#N)C(=O)C[S]: CN(CC#N)C(=O)C[S-]; 66.7
CN([CH]C#N)C(=O)CS(C)(=O)=O: CN([CH-]C#N)C(=O)CS(C)(=O)=O; 50.5
CN(CC#N)C(=O)[CH]S(C)(=O)=O: CN(CC#N)C(=O)[CH-]S(C)(=O)=O; 78.1
[CH2]S(=O)(=O)CC(=O)N(C)CC#N: [CH2-]S(=O)(=O)CC(=O)N(C)CC#N; 62.2
CN([CH]C#N)C(=O)C[N+](=O)[O-]: CN([CH-]C#N)C(=O)C[N+](=O)[O-]; 54.8
CN([CH]C#N)C(=O)Cc1ccc(C#N)cc1: CN([CH-]C#N)C(=O)Cc1ccc(C#N)cc1; 51.6
CN(CC#N)C(=O)[CH]c1ccc(C#N)cc1: CN(CC#N)C(=O)[CH-]c1ccc(C#N)cc1; 65.5
CN([CH]C(=O)O)C(=O)CC#N: CN([CH-]C(=O)O)C(=O)CC#N; 61.6
CN(CC(=O)O)C(=O)[CH]C#N: CN(CC(=O)O)C(=O)[CH-]C#N; 78.2
CN([CH]C(=O)O)C(=O)CC(=O)O: CN([CH-]C(=O)O)C(=O)CC(=O)O; 65.4
CN(CC([O])=O)C(=O)CC(=O)O: CN(CC(=O)[O-])C(=O)CC(=O)O; 98.6
CN(CC(=O)O)C(=O)[CH]C(=O)O: CN(CC(=O)O)C(=O)[CH-]C(=O)O; 82.0
CN(CC(=O)O)C(=O)CC([O])=O: CN(CC(=O)O)C(=O)CC(=O)[O-]; 96.4
CN([CH]C(=O)O)C(=O)CC(C)(C)C: CN([CH-]C(=O)O)C(=O)CC(C)(C)C; 48.4
CN(CC([O])=O)C(=O)CC(C)(C)C: CN(CC(=O)[O-])C(=O)CC(C)(C)C; 91.1
CN(CC(=O)O)C(=O)[CH]C(C)(C)C: CN(CC(=O)O)C(=O)[CH-]C(C)(C)C; 48.0
CN([CH]C(=O)O)C(=O)CC1CC1: CN([CH-]C(=O)O)C(=O)CC1CC1; 46.4
CN(CC([O])=O)C(=O)CC1CC1: CN(CC(=O)[O-])C(=O)CC1CC1; 91.6
CN([CH]C(=O)O)C(=O)CCCO: CN([CH-]C(=O)O)C(=O)CCCO; 52.1
CN(CC([O])=O)C(=O)CCCO: CN(CC(=O)[O-])C(=O)CCCO; 91.9
CN(CC(=O)O)C(=O)[CH]CCO: CN(CC(=O)O)C(=O)[CH-]CCO; 64.2
CN(CC(=O)O)C(=O)CCC[O]: CN(CC(=O)O)C(=O)CCC[O-]; 54.7
CN([CH]C(=O)O)C(=O)CCc1ccccc1: CN([CH-]C(=O)O)C(=O)CCc1ccccc1; 47.2
CN(CC(=O)O)C(=O)[CH]Cc1ccccc1: CN(CC(=O)O)C(=O)[CH-]Cc1ccccc1; 61.1